Bond strengths, computed (isolated molecules, 298.15 K, some bonds left out, from a machine-learned potential, ±2 kJ/mol)

O=CC1CCCC(Cc2ccccc2)O1:

| bond | radicals formed | bond dissociation enthalpy (kJ/mol) |
| --- | --- | --- |
| C-C | formyl radical, [CH]=O + [CH]1CCCC(Cc2ccccc2)O1 | 335.0 |
| C-C | O=CC1CCC[CH]O1 + benzyl radical, [CH2]c1ccccc1 | 322.7 |
| C-C | [CH2]C1CCCC(C=O)O1 + phenyl radical, [c]1ccccc1 | 436.1 |
| C-H | O=[C]C1CCCC(Cc2ccccc2)O1 + hydrogen atom, [H] | 376.5 |
| C-H | O=CC1[CH]CCC(Cc2ccccc2)O1 + hydrogen atom, [H] | 426.4 |
| C-H | O=CC1C[CH]CC(Cc2ccccc2)O1 + hydrogen atom, [H] | 415.2 |
| C-H | O=CC1CC[CH]C(Cc2ccccc2)O1 + hydrogen atom, [H] | 421.2 |
| C-H | O=CC1CCC[C](Cc2ccccc2)O1 + hydrogen atom, [H] | 399.4 |
| C-H | O=CC1CCCC([CH]c2ccccc2)O1 + hydrogen atom, [H] | 378.3 |
| C-H | O=CC1CCCC(Cc2[c]cccc2)O1 + hydrogen atom, [H] | 470.6 |
| C-H | O=CC1CCCC(Cc2c[c]ccc2)O1 + hydrogen atom, [H] | 471.0 |
| C-H | O=CC1CCCC(Cc2cc[c]cc2)O1 + hydrogen atom, [H] | 472.5 |

O=CC1CCCC(Cl)O1:

| bond | radicals formed | bond dissociation enthalpy (kJ/mol) |
| --- | --- | --- |
| C-C | formyl radical, [CH]=O + ClC1CCC[CH]O1 | 338.9 |
| C-Cl | O=CC1CCC[CH]O1 + chlorine atom, [Cl] | 356.0 |
| C-H | O=[C]C1CCCC(Cl)O1 + hydrogen atom, [H] | 378.5 |
| C-H | O=CC1[CH]CCC(Cl)O1 + hydrogen atom, [H] | 419.8 |
| C-H | O=CC1C[CH]CC(Cl)O1 + hydrogen atom, [H] | 418.1 |
| C-H | O=CC1CCC[C](Cl)O1 + hydrogen atom, [H] | 406.4 |

O=CC1CCCC(F)O1:

| bond | radicals formed | bond dissociation enthalpy (kJ/mol) |
| --- | --- | --- |
| C-C | formyl radical, [CH]=O + FC1CCC[CH]O1 | 338.6 |
| C-F | O=CC1CCC[CH]O1 + fluorine atom, [F] | 495.3 |
| C-H | O=[C]C1CCCC(F)O1 + hydrogen atom, [H] | 378.5 |
| C-H | O=CC1[CH]CCC(F)O1 + hydrogen atom, [H] | 420.3 |
| C-H | O=CC1C[CH]CC(F)O1 + hydrogen atom, [H] | 417.7 |
| C-H | O=CC1CC[CH]C(F)O1 + hydrogen atom, [H] | 422.0 |
| C-H | O=CC1CCC[C](F)O1 + hydrogen atom, [H] | 414.9 |

O=CC1CCCC(S)O1:

| bond | radicals formed | bond dissociation enthalpy (kJ/mol) |
| --- | --- | --- |
| C-C | formyl radical, [CH]=O + SC1CCC[CH]O1 | 337.7 |
| C-S | O=CC1CCC[CH]O1 + sulfanyl radical, [SH] | 305.8 |
| C-H | O=[C]C1CCCC(S)O1 + hydrogen atom, [H] | 377.9 |
| C-H | O=CC1[CH]CCC(S)O1 + hydrogen atom, [H] | 419.7 |
| C-H | O=CC1C[CH]CC(S)O1 + hydrogen atom, [H] | 415.5 |
| C-H | O=CC1CC[CH]C(S)O1 + hydrogen atom, [H] | 415.5 |
| C-H | O=CC1CCC[C](S)O1 + hydrogen atom, [H] | 395.0 |
| S-H | O=CC1CCCC([S])O1 + hydrogen atom, [H] | 366.7 |

O=CC1CCCC(c2ccccc2)O1:

| bond | radicals formed | bond dissociation enthalpy (kJ/mol) |
| --- | --- | --- |
| C-C | formyl radical, [CH]=O + [CH]1CCCC(c2ccccc2)O1 | 335.1 |
| C-C | O=CC1CCC[CH]O1 + phenyl radical, [c]1ccccc1 | 421.5 |
| C-H | O=[C]C1CCCC(c2ccccc2)O1 + hydrogen atom, [H] | 376.4 |
| C-H | O=CC1[CH]CCC(c2ccccc2)O1 + hydrogen atom, [H] | 420.5 |
| C-H | O=CC1C[CH]CC(c2ccccc2)O1 + hydrogen atom, [H] | 415.2 |
| C-H | O=CC1CC[CH]C(c2ccccc2)O1 + hydrogen atom, [H] | 422.6 |
| C-H | O=CC1CCC[C](c2ccccc2)O1 + hydrogen atom, [H] | 358.7 |
| C-H | O=CC1CCCC(c2[c]cccc2)O1 + hydrogen atom, [H] | 470.3 |
| C-H | O=CC1CCCC(c2c[c]ccc2)O1 + hydrogen atom, [H] | 470.9 |
| C-H | O=CC1CCCC(c2cc[c]cc2)O1 + hydrogen atom, [H] | 472.4 |

O=CC1CCCCO1:

| bond | radicals formed | bond dissociation enthalpy (kJ/mol) |
| --- | --- | --- |
| C-C | formyl radical, [CH]=O + [CH]1CCCCO1 | 334.6 |
| C-H | O=[C]C1CCCCO1 + hydrogen atom, [H] | 377.6 |
| C-H | O=CC1[CH]CCCO1 + hydrogen atom, [H] | 420.3 |
| C-H | O=CC1C[CH]CCO1 + hydrogen atom, [H] | 415.4 |
| C-H | O=CC1CC[CH]CO1 + hydrogen atom, [H] | 420.3 |
| C-H | O=CC1CCC[CH]O1 + hydrogen atom, [H] | 403.9 |

O=[N+]([O-])C1CCCC(Br)O1:

| bond | radicals formed | bond dissociation enthalpy (kJ/mol) |
| --- | --- | --- |
| C-Br | O=[N+]([O-])C1CCC[CH]O1 + bromine atom, [Br] | 286.5 |
| C-H | O=[N+]([O-])C1C[CH]CC(Br)O1 + hydrogen atom, [H] | 418.7 |
| C-H | O=[N+]([O-])C1CCC[C](Br)O1 + hydrogen atom, [H] | 406.9 |
| C-N | O=[N+][O-] + BrC1CCC[CH]O1 | 241.1 |

O=[N+]([O-])C1CCCC(C(F)(F)F)O1:

| bond | radicals formed | bond dissociation enthalpy (kJ/mol) |
| --- | --- | --- |
| C-C | O=[N+]([O-])C1CCC[CH]O1 + F[C](F)F | 402.9 |
| C-F | O=[N+]([O-])C1CCCC([C](F)F)O1 + fluorine atom, [F] | 532.2 |
| C-H | O=[N+]([O-])C1C[CH]CC(C(F)(F)F)O1 + hydrogen atom, [H] | 418.8 |
| C-H | O=[N+]([O-])C1CCC[C](C(F)(F)F)O1 + hydrogen atom, [H] | 409.1 |
| C-N | O=[N+][O-] + FC(F)(F)C1CCC[CH]O1 | 249.4 |